Reaction energies (computed, gas phase, 298.15 K, ±0.8 kcal/mol)

{"reaction": "COC(=O)C=Cc1cccc(N)c1 + water (O) -> methanol (CO) + Nc1cccc(C=CC(=O)O)c1", "type": "hydrolysis of the C(=O)-O bond", "reaction_enthalpy_kcal_per_mol": 4.9, "gibbs_energy_of_reaction_kcal_per_mol": 3.7}
{"reaction": "COC(=O)C=Cc1cccc(SC)c1 + hydrogen chloride (Cl) -> COC(=O)CC(Cl)c1cccc(SC)c1", "type": "addition of hydrogen chloride to the C=C bond", "reaction_enthalpy_kcal_per_mol": -10.5, "gibbs_energy_of_reaction_kcal_per_mol": 0.9}